**Conformers, calculated (isolated molecules, atoms numbered as in the SMILES, hydrogens last, ±0.4 kJ/mol)**

**CC(=O)N1C[C@@H]1C**

conformer,shape,relative energy (kJ/mol)
1,C1-C2-N4-C5 -143°,0.0
2,C1-C2-N4-C5 148°,2.8

**CC(=O)Oc1cc(O)oc1OC(C)=O**

conformer,shape,relative energy (kJ/mol)
1,C1-C2-O4-C5 174°; C2-O4-C5-C6 145°; C6-C7-O8-H19 176°; O9-C10-O11-C12 140°; C10-O11-C12-C13 173°,0.0
2,C1-C2-O4-C5 173°; C2-O4-C5-C6 145°; C6-C7-O8-H19 -2°; O9-C10-O11-C12 140°; C10-O11-C12-C13 174°,3.3
3,C1-C2-O4-C5 179°; C2-O4-C5-C6 -48°; C6-C7-O8-H19 -169°; O9-C10-O11-C12 -85°; C10-O11-C12-C13 -180°,6.4
4,C1-C2-O4-C5 180°; C2-O4-C5-C6 40°; C6-C7-O8-H19 2°; O9-C10-O11-C12 89°; C10-O11-C12-C13 -180°,8.5

**O=C(N[C@@]12OCC[C@@H]1CCS2)c1ccccc1**

conformer,shape,relative energy (kJ/mol)
1,O1-C2-N3-C4 7°; C2-N3-C4-O5 -177°; O1-C2-C12-C13 23°,0.0
2,O1-C2-N3-C4 -8°; C2-N3-C4-O5 -66°; O1-C2-C12-C13 -157°,1.0
3,O1-C2-N3-C4 -154°; C2-N3-C4-O5 -81°; O1-C2-C12-C13 -123°,21.9
4,O1-C2-N3-C4 -3°; C2-N3-C4-O5 74°; O1-C2-C12-C13 24°,22.2
5,O1-C2-N3-C4 8°; C2-N3-C4-O5 63°; O1-C2-C12-C13 158°,22.4